## Tautomers, computed (gas phase, 298.15 K, from a machine-learned potential, ±3 kJ/mol)

tautomer A,tautomer B,ΔH (A to B) (kJ/mol),ΔG (A to B) (kJ/mol)
Cc1ccc(NC(B(O)O)C(=O)O)cc1,Cc1ccc(NC(B(O)O)=C(O)O)cc1,60,60
Cc1ccc(NC(B(O)O)C(=O)O)cc1,Cc1ccc(N=C(B(O)O)C(O)O)cc1,111,107